Bonds broken and formed (computed, isolated molecules, 298.15 K, bond dissociation enthalpies in kJ/mol, machine-learned potential, ±2 kJ/mol)

ON=CCc1ccccc1 + chloromethane, CCl -> Cc1ccc(CC=NO)cc1 + hydrogen chloride, Cl; broken C-H in ON=CCc1ccccc1 472.6, C-Cl in chloromethane, CCl 349.7; formed C-C in Cc1ccc(CC=NO)cc1 432.7, H-Cl in hydrogen chloride, Cl 431.1; ΔH 822.3 - 863.8 = -41.5 kJ/mol